## Computed isomers (isolated molecules, 298.15 K)

### C7H7ClNO2P (±2 kJ/mol)

isomer: relative enthalpy (kJ/mol)
- O=[N+]([O-])[P@H]Cc1ccc(Cl)cc1: 52.4
- O=[N+]([O-])c1ccc(C[P@H]Cl)cc1: 0.0

### C5H10ClOP (±0.8 kJ/mol)

- CP(C)/C=C\[C@H](O)Cl: 0.1
- CP(C)/C=C/[C@H](O)Cl: 0.0

### C11H10F3NO (±1.1 kJ/mol)

- NC(=O)[C@H]1C[C@H]1c1ccc(C(F)(F)F)cc1: 9.3
- NC(=O)[C@H]1C[C@@H]1c1ccc(C(F)(F)F)cc1: 0.0